Vibrations, computed (isolated molecules, harmonic):

N#Cc1ccc(CNC(=O)CC(N)=O)cc1, C11H11N3O2

Harmonic vibrations (cm^-1): 16, 19, 44, 61, 84, 90, 139, 181, 207, 252, 258, 291, 333, 393, 407, 413, 422, 495, 528, 549, 566, 586, 611, 655, 667, 699, 712, 753, 765, 831, 859, 862, 876, 917, 966, 977, 1004, 1034, 1043, 1088, 1115, 1131, 1199, 1202, 1218, 1238, 1270, 1287, 1297, 1324, 1354, 1391, 1416, 1446, 1467, 1482, 1546, 1588, 1614, 1633, 1660, 1733, 1754, 2280, 3065, 3071, 3127, 3140, 3181, 3192, 3209, 3210, 3520, 3609, 3753
Zero-point energy: 552.5 kJ/mol
Entropy at 298.15 K (vibrations below 60 cm^-1 counted as 60): 519.9 J/(mol K)
Rotational constants (GHz): 0.924, 0.252, 0.234

CC(=O)OC[C@H](F)C(F)(F)F, C5H6F4O2

Harmonic vibrations (cm^-1): 37, 52, 62, 86, 96, 178, 233, 256, 302, 347, 407, 462, 487, 569, 578, 612, 663, 722, 851, 891, 934, 1010, 1075, 1091, 1137, 1153, 1194, 1236, 1272, 1317, 1326, 1357, 1412, 1418, 1456, 1480, 1484, 1487, 1805, 3069, 3095, 3119, 3144, 3166, 3186
Zero-point energy: 306.9 kJ/mol
Entropy at 298.15 K (vibrations below 60 cm^-1 counted as 60): 445.3 J/(mol K)
Rotational constants (GHz): 2.295, 0.581, 0.543

COCC[C@](O)(F)C#N, C5H8FNO2

Harmonic vibrations (cm^-1): 52, 88, 138, 154, 208, 232, 254, 319, 379, 407, 476, 564, 580, 590, 663, 756, 856, 976, 989, 1037, 1093, 1136, 1164, 1193, 1211, 1257, 1270, 1319, 1390, 1427, 1470, 1481, 1502, 1508, 1513, 1534, 2305, 3014, 3018, 3059, 3078, 3082, 3132, 3156, 3626
Zero-point energy: 350.8 kJ/mol
Entropy at 298.15 K (vibrations below 60 cm^-1 counted as 60): 401.2 J/(mol K)
Rotational constants (GHz): 3.854, 0.878, 0.864

O=C(CB(O)O)[C@H](O)c1ccco1, C7H9BO5

Harmonic vibrations (cm^-1): 21, 36, 53, 84, 100, 168, 192, 261, 324, 367, 369, 403, 441, 460, 498, 563, 605, 609, 692, 701, 714, 755, 773, 810, 832, 883, 886, 897, 917, 954, 1031, 1034, 1072, 1093, 1101, 1128, 1144, 1185, 1224, 1250, 1267, 1304, 1340, 1365, 1422, 1430, 1456, 1467, 1545, 1643, 1744, 3020, 3043, 3131, 3260, 3271, 3294, 3707, 3771, 3851
Zero-point energy: 436.4 kJ/mol
Entropy at 298.15 K (vibrations below 60 cm^-1 counted as 60): 464.3 J/(mol K)
Rotational constants (GHz): 1.022, 0.711, 0.499

C[C@H](CCBr)c1ccccc1, C10H13Br

Harmonic vibrations (cm^-1): 32, 39, 99, 117, 204, 228, 234, 268, 330, 411, 413, 481, 553, 558, 596, 628, 713, 741, 776, 832, 860, 896, 929, 969, 989, 1005, 1007, 1020, 1049, 1065, 1082, 1120, 1133, 1160, 1173, 1201, 1220, 1254, 1293, 1316, 1341, 1353, 1388, 1398, 1415, 1474, 1484, 1489, 1504, 1506, 1534, 1632, 1652, 3015, 3035, 3054, 3076, 3102, 3109, 3120, 3168, 3169, 3174, 3186, 3195, 3207
Zero-point energy: 537.0 kJ/mol
Entropy at 298.15 K (vibrations below 60 cm^-1 counted as 60): 439.3 J/(mol K)
Rotational constants (GHz): 1.275, 0.450, 0.381